**Tautomeric equilibria (calculated, isolated molecules, 298.15 K, ±1.9 kJ/mol)**

{"tautomer_a": "N=C1C=CC(C(N)=O)C=N1", "tautomer_b": "NC(=O)c1ccc(N)nc1", "delta_h_a_to_b_kj_per_mol": -125, "delta_g_a_to_b_kj_per_mol": -124}
{"tautomer_a": "N=C1C=CC(=C(N)O)C=N1", "tautomer_b": "NC(=O)c1ccc(N)nc1", "delta_h_a_to_b_kj_per_mol": -159, "delta_g_a_to_b_kj_per_mol": -157}
{"tautomer_a": "N=C(O)c1ccc(N)nc1", "tautomer_b": "NC(=O)c1ccc(N)nc1", "delta_h_a_to_b_kj_per_mol": -49, "delta_g_a_to_b_kj_per_mol": -50}
{"tautomer_a": "N=C(O)c1ccc(=N)[nH]c1", "tautomer_b": "NC(=O)c1ccc(N)nc1", "delta_h_a_to_b_kj_per_mol": -107, "delta_g_a_to_b_kj_per_mol": -109}
{"tautomer_a": "N=C(O)c1ccc(O)cn1", "tautomer_b": "NC(=O)c1ccc(O)cn1", "delta_h_a_to_b_kj_per_mol": -56, "delta_g_a_to_b_kj_per_mol": -58}
{"tautomer_a": "NC(O)=C1C=CC(=O)C=N1", "tautomer_b": "NC(=O)c1ccc(O)cn1", "delta_h_a_to_b_kj_per_mol": -90, "delta_g_a_to_b_kj_per_mol": -90}
{"tautomer_a": "NC(=O)C1=NCC(=O)C=C1", "tautomer_b": "NC(=O)c1ccc(O)cn1", "delta_h_a_to_b_kj_per_mol": -79, "delta_g_a_to_b_kj_per_mol": -76}
{"tautomer_a": "NC(=O)C1C=CC(=O)C=N1", "tautomer_b": "NC(=O)c1ccc(O)cn1", "delta_h_a_to_b_kj_per_mol": -96, "delta_g_a_to_b_kj_per_mol": -95}
{"tautomer_a": "NC(=O)C1C=CC(=O)N=C1", "tautomer_b": "NC(=O)c1ccc(O)nc1", "delta_h_a_to_b_kj_per_mol": -111, "delta_g_a_to_b_kj_per_mol": -108}
{"tautomer_a": "N=C(O)c1ccc(=O)[nH]c1", "tautomer_b": "NC(=O)c1ccc(O)nc1", "delta_h_a_to_b_kj_per_mol": -47, "delta_g_a_to_b_kj_per_mol": -48}
{"tautomer_a": "N=C(O)c1ccc(O)nc1", "tautomer_b": "NC(=O)c1ccc(O)nc1", "delta_h_a_to_b_kj_per_mol": -49, "delta_g_a_to_b_kj_per_mol": -50}
{"tautomer_a": "N=C(O)C1C=CC(=O)N=C1", "tautomer_b": "NC(=O)c1ccc(O)nc1", "delta_h_a_to_b_kj_per_mol": -162, "delta_g_a_to_b_kj_per_mol": -160}
{"tautomer_a": "N=C(O)c1ccc([N+](=O)[O-])nc1", "tautomer_b": "NC(=O)c1ccc([N+](=O)[O-])nc1", "delta_h_a_to_b_kj_per_mol": -49, "delta_g_a_to_b_kj_per_mol": -50}
{"tautomer_a": "N=C(O)c1ccc(CN)nc1", "tautomer_b": "NCc1ccc(C(N)=O)cn1", "delta_h_a_to_b_kj_per_mol": -50, "delta_g_a_to_b_kj_per_mol": -51}
{"tautomer_a": "NCC1=CNC(=Cc2ccccc2)C=C1", "tautomer_b": "NCc1ccc(Cc2ccccc2)nc1", "delta_h_a_to_b_kj_per_mol": -72, "delta_g_a_to_b_kj_per_mol": -72}
{"tautomer_a": "N=c1ccc(CN)c[nH]1", "tautomer_b": "NCc1ccc(N)nc1", "delta_h_a_to_b_kj_per_mol": -56, "delta_g_a_to_b_kj_per_mol": -56}
{"tautomer_a": "NCc1ccc(=O)[nH]c1", "tautomer_b": "NCc1ccc(O)nc1", "delta_h_a_to_b_kj_per_mol": 0, "delta_g_a_to_b_kj_per_mol": -1}